Bond lengths and angles (computed, gas phase, atoms numbered as in the SMILES, hydrogens last)

C=CC(=O)OO

| bond | length (Å) |
| --- | --- |
| C1=C2 | 1.332 |
| C2-C3 | 1.473 |
| C3=O4 | 1.208 |
| C3-O5 | 1.348 |
| O5-O6 | 1.434 |

| angle | value (degrees) |
| --- | --- |
| C1-C2-C3 | 119.7 |
| C2-C3-O4 | 127.6 |
| C2-C3-O5 | 110.2 |
| O4-C3-O5 | 122.2 |
| C3-O5-O6 | 110.3 |

C=CC(F)(F)F

| bond | length (Å) |
| --- | --- |
| C1=C2 | 1.327 |
| C2-C3 | 1.491 |
| C3-F4 | 1.334 |
| C3-F5 | 1.340 |
| C3-F6 | 1.340 |

| angle | value (degrees) |
| --- | --- |
| C1-C2-C3 | 122.8 |
| C2-C3-F4 | 112.9 |
| C2-C3-F5 | 111.1 |
| C2-C3-F6 | 111.1 |
| F4-C3-F5 | 107.4 |
| F4-C3-F6 | 107.4 |
| F5-C3-F6 | 106.7 |

C=C/C=C\Br

| bond | length (Å) |
| --- | --- |
| C1=C2 | 1.339 |
| C2-C3 | 1.450 |
| C3=C4 | 1.336 |
| C4-Br5 | 1.883 |

| angle | value (degrees) |
| --- | --- |
| C1-C2-C3 | 122.5 |
| C2-C3-C4 | 126.7 |
| C3-C4-Br5 | 123.9 |

C=C/C=C\C#N

| bond | length (Å) |
| --- | --- |
| C1=C2 | 1.339 |
| C2-C3 | 1.448 |
| C3=C4 | 1.346 |
| C4-C5 | 1.428 |
| C5#N6 | 1.159 |

| angle | value (degrees) |
| --- | --- |
| C1-C2-C3 | 122.2 |
| C2-C3-C4 | 124.8 |
| C3-C4-C5 | 122.1 |
| C4-C5-N6 | 179.8 |